Isomers (calculated, gas phase, 298.15 K):

C12H26F3N3OSi (±0.3 kcal/mol):

isomer                                            enthalpy above the lowest of these (kcal/mol)
CN(C[Si](C)(C)C)[C@@H]1CC[C@](N)(OC(F)(F)F)CCN1   0.0
CN(C[Si](C)(C)C)[C@@H]1CC[C@@](N)(OC(F)(F)F)CCN1  0.1

C10H13N (±0.2 kcal/mol):

isomer              enthalpy above the lowest of these (kcal/mol)
CN(C)/C=C/c1ccccc1  0.0
CN(C)/C=C\c1ccccc1  4.2

C8H13F3O (±0.2 kcal/mol):

isomer                          enthalpy above the lowest of these (kcal/mol)
OC[C@@H]1CCC[C@H](C(F)(F)F)C1   0.0
OC[C@@H]1CCC[C@@H](C(F)(F)F)C1  1.8

C11H10N2O3 (±0.7 kcal/mol):

isomer                           enthalpy above the lowest of these (kcal/mol)
COC(=O)[C@@H]1OCNc2c(C#N)cccc21  3.9
O=C(O)OCCc1cccc2nnccc12          0.0

C8H11F3O2 (±0.2 kcal/mol):

isomer                    enthalpy above the lowest of these (kcal/mol)
OCC/C=C(/OC(F)(F)F)C1CC1  0.9
OCC/C=C(\OC(F)(F)F)C1CC1  0.0

C16H28N2O2 (±0.3 kcal/mol):

isomer                                        enthalpy above the lowest of these (kcal/mol)
O=C(O[C@@H]1CCCCN1)N1CC[C@H]2CCCCC[C@H]2C1    5.5
O=C(O[C@@H]1CCCCN1)N1CC[C@H]2CCCCC[C@@H]2C1   3.0
O=C(O[C@@H]1CCCCN1)N1CC[C@@H]2CCCCC[C@@H]2C1  0.0
O=C(O[C@@H]1CCCCN1)N1CC[C@@H]2CCCCC[C@H]2C1   3.3

C9H8FNO (±0.2 kcal/mol):

isomer                enthalpy above the lowest of these (kcal/mol)
O=C(Cc1ccccc1)/N=C\F  0.6
O=C(Cc1ccccc1)/N=C/F  0.0

C15H18ClFN2O5 (±0.3 kcal/mol):

isomer                                                           enthalpy above the lowest of these (kcal/mol)
NC(=O)[C@@H]1CNCC[C@@H]1OC[C@H]1C[C@H](Cl)c2c(F)oc(C(=O)O)c21    0.0
NC(=O)[C@@H]1CNCC[C@@H]1OC[C@H]1C[C@@H](Cl)c2c(F)oc(C(=O)O)c21   1.9
NC(=O)[C@@H]1CNCC[C@@H]1OC[C@@H]1C[C@@H](Cl)c2c(F)oc(C(=O)O)c21  1.0
NC(=O)[C@@H]1CNCC[C@@H]1OC[C@@H]1C[C@H](Cl)c2c(F)oc(C(=O)O)c21   0.1